Reaction enthalpies from bond strengths, computed (gas phase, 298.15 K, bond dissociation enthalpies in kJ/mol, ±3 kJ/mol)

COC1CC(C#CCc2nnon2)C(NCc2ccccc2)C1 + hydrogen chloride, Cl → COC1CC(NCc2ccccc2)C(Cl)(C#CCc2nnon2)C1 + hydrogen, [H][H]
Broken: C-H in COC1CC(C#CCc2nnon2)C(NCc2ccccc2)C1 361, Cl-H in hydrogen chloride, Cl 431
Formed: C-Cl in COC1CC(NCc2ccccc2)C(Cl)(C#CCc2nnon2)C1 293, H-H in hydrogen, [H][H] 435
ΔH = 792 - 728 = 64 kJ/mol